Calculated bond lengths and angles (gas phase, atoms numbered as in the SMILES, hydrogens last):

**C[P@@](CC#C[C@@H]1CCCCCS1)[C@H]1CNCCC[C@H](N)C1**

bond     length (Å)
C1-P2    1.837
P2-C3    1.865
C3-C4    1.455
C4#C5    1.210
C5-C6    1.461
C6-C7    1.533
C7-C8    1.531
C8-C9    1.529
C9-C10   1.524
C10-C11  1.525
C11-S12  1.810
P2-C13   1.851
C13-C14  1.546
C14-N15  1.450
N15-C16  1.455
C16-C17  1.535
C17-C18  1.530
C18-C19  1.532
C19-N20  1.469
C19-C21  1.530
S12-C6   1.831
C21-C13  1.538

angle        value (degrees)
C1-P2-C3     99.2
C1-P2-C13    101.0
C3-P2-C13    100.2
P2-C3-C4     114.4
C3-C4-C5     175.1
C4-C5-C6     178.1
C5-C6-C7     110.5
C5-C6-S12    111.1
C7-C6-S12    114.8
C6-C7-C8     115.8
C7-C8-C9     113.4
C8-C9-C10    116.2
C9-C10-C11   115.6
C10-C11-S12  113.8

**C=C[C@@H](Br)S/C=C/SC**

bond    length (Å)
C1=C2   1.331
C2-C3   1.487
C3-Br4  1.972
C3-S5   1.796
S5-C6   1.748
C6=C7   1.338
C7-S8   1.744
S8-C9   1.803

angle      value (degrees)
C1-C2-C3   122.7
C2-C3-Br4  108.8
C2-C3-S5   109.4
Br4-C3-S5  112.1
C3-S5-C6   100.3
S5-C6-C7   120.7
C6-C7-S8   122.3
C7-S8-C9   99.3

**C=C[C@@H](Br)S/C=C\SC**

bond    length (Å)
C1=C2   1.331
C2-C3   1.487
C3-Br4  1.978
C3-S5   1.795
S5-C6   1.748
C6=C7   1.340
C7-S8   1.743
S8-C9   1.803

angle      value (degrees)
C1-C2-C3   122.4
C2-C3-Br4  108.4
C2-C3-S5   109.3
Br4-C3-S5  112.2
C3-S5-C6   100.5
S5-C6-C7   122.1
C6-C7-S8   124.4
C7-S8-C9   99.1